Conformers (computed, isolated molecules, atoms numbered as in the SMILES, hydrogens last, ±0.1 kcal/mol)

**CC(C)(C)[C@@H]1CC[C@@H](CN)CC1**

conformer	shape	relative energy (kcal/mol)
1	C1-C2-C5-C6 -176°; C7-C8-C9-N10 -62°; C8-C9-N10-H30 62°; C2 on C5 equatorial; C9 on C8 equatorial	0.00
2	C1-C2-C5-C6 -176°; C7-C8-C9-N10 -174°; C8-C9-N10-H30 -70°; C2 on C5 equatorial; C9 on C8 equatorial	0.03
3	C1-C2-C5-C6 -176°; C7-C8-C9-N10 62°; C8-C9-N10-H30 -60°; C2 on C5 equatorial; C9 on C8 equatorial	0.56
4	C1-C2-C5-C6 -166°; C7-C8-C9-N10 -171°; C8-C9-N10-H30 -175°	5.28
5	C1-C2-C5-C6 -67°; C7-C8-C9-N10 -67°; C8-C9-N10-H30 -56°	5.53

**NNCS[C@]1(C(N)=O)CC[C@H](Cl)C[C@H]1Cl**

conformer	shape	relative energy (kcal/mol)
1	H16-N1-N2-C3 28°; N1-N2-C3-S4 -49°; N2-C3-S4-C5 -64°; C3-S4-C5-C6 -37°; S4-C5-C6-N7 -98°; S4 on C5 axial; C6 on C5 equatorial; Cl12 on C11 equatorial; Cl15 on C14 axial; hydrogen bond N2-H···O8 2.21 Å	0.00
2	H16-N1-N2-C3 36°; N1-N2-C3-S4 -57°; N2-C3-S4-C5 121°; C3-S4-C5-C6 -54°; S4-C5-C6-N7 102°; S4 on C5 axial; C6 on C5 equatorial; Cl12 on C11 equatorial; Cl15 on C14 axial	4.04
3	H16-N1-N2-C3 84°; N1-N2-C3-S4 62°; N2-C3-S4-C5 -149°; C3-S4-C5-C6 -166°; S4-C5-C6-N7 24°; S4 on C5 equatorial; C6 on C5 axial; Cl12 on C11 axial; Cl15 on C14 equatorial	4.19
4	H16-N1-N2-C3 81°; N1-N2-C3-S4 -165°; N2-C3-S4-C5 -65°; C3-S4-C5-C6 -38°; S4-C5-C6-N7 -100°; S4 on C5 axial; C6 on C5 equatorial; Cl12 on C11 equatorial; Cl15 on C14 axial; hydrogen bond N2-H···O8 2.19 Å	4.24
5	H16-N1-N2-C3 40°; N1-N2-C3-S4 -151°; N2-C3-S4-C5 91°; C3-S4-C5-C6 -40°; S4-C5-C6-N7 -92°; S4 on C5 axial; C6 on C5 equatorial; Cl12 on C11 equatorial; Cl15 on C14 axial	4.26

**NNCS[C@]1(C(N)=O)CC[C@H](Cl)C[C@@H]1Cl**

conformer	shape	relative energy (kcal/mol)
1	H16-N1-N2-C3 29°; N1-N2-C3-S4 -49°; N2-C3-S4-C5 -79°; C3-S4-C5-C6 51°; S4-C5-C6-N7 71°; S4 on C5 equatorial; C6 on C5 axial; Cl12 on C11 axial; Cl15 on C14 axial	0.00
2	H16-N1-N2-C3 38°; N1-N2-C3-S4 -59°; N2-C3-S4-C5 127°; C3-S4-C5-C6 -66°; S4-C5-C6-N7 -76°; S4 on C5 equatorial; C6 on C5 axial; Cl12 on C11 axial; Cl15 on C14 axial	0.51
3	H16-N1-N2-C3 -152°; N1-N2-C3-S4 -169°; N2-C3-S4-C5 -71°; C3-S4-C5-C6 -52°; S4-C5-C6-N7 -60°; S4 on C5 equatorial; C6 on C5 axial; Cl12 on C11 axial; Cl15 on C14 axial	1.32
4	H16-N1-N2-C3 52°; N1-N2-C3-S4 -81°; N2-C3-S4-C5 179°; C3-S4-C5-C6 81°; S4-C5-C6-N7 2°; S4 on C5 axial; C6 on C5 equatorial; Cl12 on C11 equatorial; Cl15 on C14 equatorial	2.66
5	H16-N1-N2-C3 29°; N1-N2-C3-S4 -50°; N2-C3-S4-C5 -54°; C3-S4-C5-C6 -180°; S4-C5-C6-N7 -66°; S4 on C5 equatorial; C6 on C5 axial; Cl12 on C11 axial; Cl15 on C14 axial	3.50

**CP(C)[C@H](OC(=O)[C@H]1[C@H](C(=O)O)C[C@]1(N)F)[N+](=O)[O-]**

conformer	shape	relative energy (kcal/mol)
1	C1-P2-C4-O5 171°; P2-C4-O5-C6 162°; C4-O5-C6-O7 -1°; O5-C6-C8-C9 -170°; C8-C9-C10-O11 -11°; hydrogen bond N15-H···O18 2.20 Å	0.00
2	C1-P2-C4-O5 47°; P2-C4-O5-C6 161°; C4-O5-C6-O7 0°; O5-C6-C8-C9 -170°; C8-C9-C10-O11 -9°; hydrogen bond N15-H···O18 2.21 Å	1.01
3	C1-P2-C4-O5 173°; P2-C4-O5-C6 165°; C4-O5-C6-O7 -1°; O5-C6-C8-C9 -177°; C8-C9-C10-O11 -118°; hydrogen bond N15-H···O18 2.20 Å	1.02
4	C1-P2-C4-O5 -159°; P2-C4-O5-C6 161°; C4-O5-C6-O7 0°; O5-C6-C8-C9 -170°; C8-C9-C10-O11 -10°; hydrogen bond N15-H···O19 2.23 Å	1.66